## Proton affinities, computed (gas phase, 298.15 K, from a machine-learned potential, ±0.5 kcal/mol)

### FC1CCCC(Cl)O1

ion formed: atom; proton affinity (kcal/mol)
- FC1CCCC(Cl)[OH+]1: O; 182.1

### CCCNC(=O)CCN

- CCCNC(=O)CC[NH3+]: N; 232.3
- CCCNC(=[OH+])CCN: O; 231.3